**Geometry and vibrations of CO/C=C(\NC(C)=O)C1CC1, C8H13NO2, calculated (gas phase, Å, at the energy minimum)**

Harmonic vibrations (cm^-1): 12, 31, 54, 66, 102, 131, 152, 170, 213, 271, 339, 356, 402, 497, 526, 560, 630, 645, 681, 778, 785, 815, 848, 921, 953, 1005, 1011, 1048, 1052, 1057, 1080, 1110, 1131, 1169, 1186, 1200, 1216, 1245, 1270, 1308, 1348, 1403, 1443, 1471, 1476, 1482, 1496, 1504, 1515, 1516, 1540, 1740, 1761, 3021, 3056, 3088, 3134, 3147, 3154, 3156, 3158, 3199, 3204, 3235, 3248, 3620
Zero-point energy: 127.4 kcal/mol
Entropy at 298.15 K (vibrations below 60 cm^-1 counted as 60): 471.8 J/(mol K)
Rotational constants (GHz): 1.203, 0.857, 0.532

24
C8H13NO2
C 0.811 0.901 1.203
O -0.769 -2.184 -0.165
C 2.084 1.436 0.612
O -1.067 2.628 -0.024
H 2.367 1.064 -0.362
H -0.333 -3.926 0.868
H 0.648 -3.637 -0.590
H -1.159 -0.260 -1.267
H -2.020 1.130 -2.768
N -0.795 0.450 -0.652
H -1.063 -4.097 -0.741
C 0.013 -1.362 0.603
H 2.323 2.472 0.799
H -1.939 2.877 -2.451
H 2.410 0.840 2.731
C -2.160 1.906 -2.019
C 2.137 0.463 1.758
H 2.485 -0.536 1.544
H -3.201 1.908 -1.702
C -0.346 -3.536 -0.151
H 0.253 1.609 1.795
H 0.614 -1.824 1.372
C -1.286 1.718 -0.800
C -0.006 -0.039 0.407